# Dissociation curves of C[C@@H](CO)CF and CNC(C)=O, O···H (computed, gas phase, molecules kept rigid in the shapes that they have in contact, zero with the same shapes far apart, from a machine-learned potential, ±0.004 eV)

distance (Å): energy (eV)
1.59: -0.143
1.79: -0.299
1.99: -0.333
2.19: -0.314
2.39: -0.277
2.69: -0.216
2.99: -0.165
3.49: -0.105
3.99: -0.069
4.99: -0.034
5.99: -0.019
7.99: -0.008